Bonds broken and formed (calculated, isolated molecules, 298.15 K, bond dissociation enthalpies in kcal/mol, machine-learned potential, ±0.5 kcal/mol)

O=C(O)CNC(F)F + hydrogen fluoride, F → O=C(O)C(F)NC(F)F + hydrogen, [H][H]; broken C-H in O=C(O)CNC(F)F 84.1, F-H in hydrogen fluoride, F 136.3; formed C-F in O=C(O)C(F)NC(F)F 96.5, H-H in hydrogen, [H][H] 104.1; ΔH 220.4 - 200.6 = 19.8 kcal/mol